## Conformers (computed, isolated molecules, atoms numbered as in the SMILES, hydrogens last, ±0.4 kJ/mol)

### Cc1ccsc1C(=O)O[C@H]1CC[C@@]2(C(F)F)CCCN[C@@]2(O)S1

| conformer | shape | relative energy (kJ/mol) |
| --- | --- | --- |
| 1 | S5-C6-C7-O8 -179°; C6-C7-O9-C10 180°; C7-O9-C10-C11 91°; C12-C13-C14-F15 -39°; N20-C21-O22-H42 78°; O9 on C10 equatorial; C14 on C13 equatorial; C17 on C13 axial; N20 on C21 equatorial; O22 on C21 axial; C12 on C13 equatorial; C14 on C13 axial; O22 on C21 equatorial; S23 on C21 axial | 0.00 |
| 2 | S5-C6-C7-O8 -3°; C6-C7-O9-C10 177°; C7-O9-C10-C11 85°; C12-C13-C14-F15 65°; N20-C21-O22-H42 56° | 2.48 |
| 3 | S5-C6-C7-O8 -1°; C6-C7-O9-C10 178°; C7-O9-C10-C11 109°; C12-C13-C14-F15 175°; N20-C21-O22-H42 77°; O9 on C10 equatorial; C14 on C13 equatorial; C17 on C13 axial; N20 on C21 equatorial; O22 on C21 axial; C12 on C13 equatorial; C14 on C13 axial; O22 on C21 equatorial; S23 on C21 axial | 8.60 |
| 4 | S5-C6-C7-O8 174°; C6-C7-O9-C10 175°; C7-O9-C10-C11 161°; C12-C13-C14-F15 56°; N20-C21-O22-H42 62° | 11.69 |
| 5 | S5-C6-C7-O8 -4°; C6-C7-O9-C10 177°; C7-O9-C10-C11 138°; C12-C13-C14-F15 67°; N20-C21-O22-H42 -29°; O9 on C10 equatorial; C14 on C13 equatorial; C17 on C13 axial; N20 on C21 equatorial; O22 on C21 axial; C12 on C13 equatorial; C14 on C13 axial; O22 on C21 equatorial; S23 on C21 axial | 12.09 |

### Cc1ccsc1CO[C@]1(N(C)c2ncsn2)CCNC[C@H]1CCO

| conformer | shape | relative energy (kJ/mol) |
| --- | --- | --- |
| 1 | S5-C6-C7-O8 -102°; C6-C7-O8-C9 175°; C7-O8-C9-N10 51°; O8-C9-N10-C11 -108°; C9-N10-C12-N13 -164°; O8 on C9 axial; N10 on C9 equatorial; C22 on C21 axial; hydrogen bond O24-H···N19 1.95 Å | 0.00 |
| 2 | S5-C6-C7-O8 57°; C6-C7-O8-C9 105°; C7-O8-C9-N10 61°; O8-C9-N10-C11 62°; C9-N10-C12-N13 -152°; O8 on C9 axial; N10 on C9 equatorial; C22 on C21 axial | 4.22 |
| 3 | S5-C6-C7-O8 -61°; C6-C7-O8-C9 -105°; C7-O8-C9-N10 48°; O8-C9-N10-C11 -132°; C9-N10-C12-N13 -13°; O8 on C9 axial; N10 on C9 equatorial; C22 on C21 axial | 8.03 |
| 4 | S5-C6-C7-O8 -105°; C6-C7-O8-C9 163°; C7-O8-C9-N10 44°; O8-C9-N10-C11 -131°; C9-N10-C12-N13 161°; O8 on C9 axial; N10 on C9 equatorial; C22 on C21 axial | 10.51 |
| 5 | S5-C6-C7-O8 79°; C6-C7-O8-C9 164°; C7-O8-C9-N10 42°; O8-C9-N10-C11 -130°; C9-N10-C12-N13 164°; O8 on C9 axial; N10 on C9 equatorial; C22 on C21 axial | 18.27 |

### Cc1cn(C(=O)Nc2nnn(C(=O)O)n2)c2c1OCC2

| conformer | shape | relative energy (kJ/mol) |
| --- | --- | --- |
| 1 | C3-N4-C5-O6 6°; N4-C5-N7-C8 -180°; C5-N7-C8-N9 -180°; N10-N11-C12-O13 0°; N11-C12-O14-H26 0°; hydrogen bond O14-H···N15 2.00 Å | 0.00 |
| 2 | C3-N4-C5-O6 -174°; N4-C5-N7-C8 -178°; C5-N7-C8-N9 -174°; N10-N11-C12-O13 -1°; N11-C12-O14-H26 0°; hydrogen bond O14-H···N15 2.00 Å | 3.97 |
| 3 | C3-N4-C5-O6 -6°; N4-C5-N7-C8 180°; C5-N7-C8-N9 178°; N10-N11-C12-O13 0°; N11-C12-O14-H26 180° | 11.66 |
| 4 | C3-N4-C5-O6 5°; N4-C5-N7-C8 -175°; C5-N7-C8-N9 -11°; N10-N11-C12-O13 -180°; N11-C12-O14-H26 0°; hydrogen bond O14-H···N10 2.03 Å | 11.82 |
| 5 | C3-N4-C5-O6 -178°; N4-C5-N7-C8 179°; C5-N7-C8-N9 -179°; N10-N11-C12-O13 -180°; N11-C12-O14-H26 0°; hydrogen bond O14-H···N10 2.03 Å | 12.05 |